Computed positions (Å), relaxed molecules. Atoms in the order of the SMILES, hydrogens last

atom x y z
C1 1.587 -2.261 2.402
O2 0.753 -2.350 1.238
C3 0.515 -1.173 0.639
O4 0.951 -0.119 1.013
C5 -0.356 -1.431 -0.549
N6 -0.922 -0.596 -1.331
O7 -0.665 0.722 -0.962
C8 -1.240 1.624 -1.833
O9 -1.862 1.355 -2.805
C10 -0.901 2.990 -1.281
Cl11 -1.527 4.282 -2.297
H12 1.112 -1.635 3.153
H13 2.551 -1.836 2.140
H14 1.695 -3.277 2.759
H15 -0.547 -2.466 -0.797
H16 -1.322 3.086 -0.284
H17 0.179 3.086 -1.207

Bonds of each atom but hydrogen, with their lengths:
C1: O2 1.435, H12 1.087, H13 1.086, H14 1.082
O2: C1 1.435, C3 1.342
C3: O2 1.342, O4 1.200, C5 1.496
O4: C3 1.200
C5: C3 1.496, N6 1.276, H15 1.081
N6: C5 1.276, O7 1.393
O7: N6 1.393, C8 1.379
C8: O7 1.379, O9 1.185, C10 1.512
O9: C8 1.185
C10: C8 1.512, Cl11 1.759, H16 1.086, H17 1.087
Cl11: C10 1.759

Double bonds: C3=O4, C5=N6, C8=O9

SMILES: COC(=O)/C=N\OC(=O)CCl


atom x y z
Cl1 -0.691 5.303 -2.841
C2 -0.304 4.249 -1.522
C3 -1.133 3.172 -1.239
C4 -0.824 2.325 -0.184
C5 0.317 2.541 0.603
C6 0.710 1.690 1.724
C7 0.197 0.520 2.121
O8 -0.863 -0.083 1.509
C9 -1.141 -1.378 1.985
O10 -0.118 -2.290 1.726
C11 0.027 -2.737 0.432
C12 0.854 -3.846 0.278
C13 1.064 -4.375 -0.986
C14 0.452 -3.803 -2.099
C15 -0.364 -2.694 -1.934
C16 -0.581 -2.147 -0.670
C17 1.127 3.641 0.295
C18 0.829 4.493 -0.758
H19 -2.015 3.004 -1.839
H20 -1.475 1.494 0.034
H21 1.547 2.039 2.315
H22 0.615 -0.017 2.963
H23 -2.070 -1.675 1.501
H24 -1.247 -1.366 3.069
H25 1.314 -4.278 1.154
H26 1.703 -5.239 -1.102
H27 0.617 -4.215 -3.084
H28 -0.832 -2.234 -2.791
H29 -1.187 -1.260 -0.563
H30 2.010 3.830 0.892
H31 1.464 5.336 -0.988

Bonds of each atom but hydrogen, with their lengths:
Cl1: C2 1.732
C2: Cl1 1.732, C3 1.388, C18 1.388
C3: C2 1.388, C4 1.388, H19 1.080
C4: C3 1.388, C5 1.403, H20 1.078
C5: C4 1.403, C6 1.461, C17 1.400
C6: C5 1.461, C7 1.338, H21 1.082
C7: C6 1.338, O8 1.364, H22 1.083
O8: C7 1.364, C9 1.407
C9: O8 1.407, O10 1.395, H23 1.089, H24 1.089
O10: C9 1.395, C11 1.377
C11: O10 1.377, C12 1.392, C16 1.390
C12: C11 1.392, C13 1.386, H25 1.080
C13: C12 1.386, C14 1.393, H26 1.081
C14: C13 1.393, C15 1.387, H27 1.080
C15: C14 1.387, C16 1.394, H28 1.079
C16: C11 1.390, C15 1.394, H29 1.080
C17: C5 1.400, C18 1.387, H30 1.083
C18: C2 1.388, C17 1.387, H31 1.080

Double bond: C6=C7
Aromatic bonds: C2:C3, C2:C18, C3:C4, C4:C5, C5:C17, C11:C12, C11:C16, C12:C13, C13:C14, C14:C15, C15:C16, C17:C18

SMILES: Clc1ccc(/C=C\OCOc2ccccc2)cc1


atom x y z
C1 -0.962 1.079 3.131
C2 -0.918 0.486 1.928
C3 0.248 0.625 1.084
C4 0.457 0.104 -0.155
C5 1.787 0.272 -0.779
O6 2.115 -0.249 -1.826
C7 2.874 1.134 -0.113
F8 2.440 2.397 0.120
F9 3.254 0.606 1.078
C10 -0.528 -0.640 -0.929
C11 -0.429 -1.557 -1.935
C12 -1.764 -1.920 -2.287
C13 -2.576 -1.193 -1.483
O14 -1.848 -0.409 -0.649
H15 -1.818 0.969 3.781
H16 -0.141 1.690 3.483
H17 -1.747 -0.113 1.588
H18 1.050 1.195 1.529
H19 3.737 1.173 -0.773
H20 0.485 -1.917 -2.365
H21 -2.074 -2.622 -3.040
H22 -3.643 -1.113 -1.387

Bonds of each atom but hydrogen, with their lengths:
C1: C2 1.342, H15 1.080, H16 1.082
C2: C1 1.342, C3 1.446, H17 1.078
C3: C2 1.446, C4 1.360, H18 1.080
C4: C3 1.360, C5 1.479, C10 1.457
C5: C4 1.479, O6 1.215, C7 1.539
O6: C5 1.215
C7: C5 1.539, F8 1.356, F9 1.357, H19 1.087
F8: C7 1.356
F9: C7 1.357
C10: C4 1.457, C11 1.365, O14 1.369
C11: C10 1.365, C12 1.428, H20 1.072
C12: C11 1.428, C13 1.354, H21 1.075
C13: C12 1.354, O14 1.357, H22 1.074
O14: C10 1.369, C13 1.357

Double bonds: C1=C2, C3=C4, C5=O6
Aromatic bonds: C10:C11, C10:O14, C11:C12, C12:C13, C13:O14

SMILES: C=C/C=C(/C(=O)C(F)F)c1ccco1


atom x y z
C1 -4.398 0.571 -2.107
O2 -3.341 1.016 -1.251
C3 -2.203 0.315 -1.365
O4 -2.063 -0.618 -2.117
C5 -1.167 0.846 -0.452
C6 0.051 0.304 -0.444
C7 1.170 0.785 0.427
C8 2.260 1.367 -0.471
O9 2.545 2.534 -0.500
C10 1.740 -0.340 1.222
C11 1.455 -1.664 1.319
C12 2.396 -2.207 2.254
C13 3.176 -1.173 2.645
O14 2.796 -0.023 2.023
H15 -5.232 1.235 -1.908
H16 -4.660 -0.458 -1.878
H17 -4.092 0.638 -3.148
H18 -1.439 1.671 0.190
H19 0.253 -0.518 -1.121
H20 0.831 1.589 1.082
H21 2.772 0.629 -1.115
H22 0.671 -2.185 0.800
H23 2.472 -3.225 2.591
H24 4.004 -1.085 3.324

Bonds of each atom but hydrogen, with their lengths:
C1: O2 1.431, H15 1.084, H16 1.086, H17 1.087
O2: C1 1.431, C3 1.341
C3: O2 1.341, O4 1.206, C5 1.479
O4: C3 1.206
C5: C3 1.479, C6 1.333, H18 1.080
C6: C5 1.333, C7 1.497, H19 1.084
C7: C6 1.497, C8 1.527, C10 1.491, H20 1.091
C8: C7 1.527, O9 1.202, H21 1.105
O9: C8 1.202
C10: C7 1.491, C11 1.358, O14 1.363
C11: C10 1.358, C12 1.433, H22 1.075
C12: C11 1.433, C13 1.353, H23 1.075
C13: C12 1.353, O14 1.362, H24 1.074
O14: C10 1.363, C13 1.362

Double bonds: C3=O4, C5=C6, C8=O9
Aromatic bonds: C10:C11, C10:O14, C11:C12, C12:C13, C13:O14

SMILES: COC(=O)/C=C/[C@H](C=O)c1ccco1


atom x y z
F1 -2.000 0.334 2.245
C2 -0.672 0.502 2.132
C3 -0.016 0.381 0.976
C4 -0.667 0.117 -0.326
C5 -1.979 0.522 -0.600
C6 -2.561 0.279 -1.835
C7 -1.830 -0.378 -2.817
Cl8 -2.555 -0.688 -4.358
C9 -0.526 -0.781 -2.580
C10 0.048 -0.527 -1.341
C11 1.466 0.526 0.986
C12 2.352 -0.691 1.090
C13 2.294 0.297 2.219
H14 -0.211 0.734 3.077
H15 -2.550 1.042 0.152
H16 -3.572 0.599 -2.041
H17 0.032 -1.285 -3.355
H18 1.066 -0.840 -1.161
H19 1.834 1.296 0.318
H20 1.859 -1.640 1.245
H21 3.243 -0.724 0.482
H22 1.801 -0.021 3.124
H23 3.142 0.945 2.370

Bonds of each atom but hydrogen, with their lengths:
F1: C2 1.343
C2: F1 1.343, C3 1.335, H14 1.077
C3: C2 1.335, C4 1.479, C11 1.489
C4: C3 1.479, C5 1.400, C10 1.399
C5: C4 1.400, C6 1.387, H15 1.078
C6: C5 1.387, C7 1.389, H16 1.080
C7: C6 1.389, Cl8 1.731, C9 1.385
Cl8: C7 1.731
C9: C7 1.385, C10 1.389, H17 1.080
C10: C4 1.399, C9 1.389, H18 1.080
C11: C3 1.489, C12 1.509, C13 1.503, H19 1.084
C12: C11 1.509, C13 1.501, H20 1.081, H21 1.079
C13: C11 1.503, C12 1.501, H22 1.079, H23 1.078

Double bond: C2=C3
Aromatic bonds: C4:C5, C4:C10, C5:C6, C6:C7, C7:C9, C9:C10

SMILES: F/C=C(\c1ccc(Cl)cc1)C1CC1


atom x y z
C1 0.101 0.249 -2.818
C2 1.136 0.073 -1.711
C3 2.117 -1.031 -2.092
C4 0.495 -0.185 -0.327
N5 1.547 -0.288 0.674
C6 -0.322 -1.424 -0.404
N7 -0.944 -2.398 -0.465
C8 -0.434 0.983 0.068
C9 -0.996 0.874 1.452
C10 -2.057 0.119 1.875
C11 -2.301 0.238 3.271
C12 -1.422 1.085 3.884
S13 -0.298 1.734 2.770
H14 -0.527 -0.638 -2.910
H15 -0.543 1.111 -2.657
H16 0.610 0.394 -3.770
H17 1.693 1.005 -1.583
H18 1.609 -1.996 -2.157
H19 2.548 -0.817 -3.070
H20 2.942 -1.113 -1.388
H21 1.138 -0.386 1.597
H22 2.117 -1.106 0.512
H23 -1.258 1.037 -0.641
H24 0.156 1.897 -0.032
H25 -2.635 -0.504 1.210
H26 -3.091 -0.278 3.792
H27 -1.379 1.364 4.923

Bonds of each atom but hydrogen, with their lengths:
C1: C2 1.526, H14 1.091, H15 1.088, H16 1.089
C2: C1 1.526, C3 1.525, C4 1.547, H17 1.093
C3: C2 1.525, H18 1.092, H19 1.090, H20 1.088
C4: C2 1.547, N5 1.456, C6 1.486, C8 1.544
N5: C4 1.456, H21 1.014, H22 1.010
C6: C4 1.486, N7 1.157
N7: C6 1.157
C8: C4 1.544, C9 1.498, H23 1.088, H24 1.092
C9: C8 1.498, C10 1.369, S13 1.722
C10: C9 1.369, C11 1.422, H25 1.079
C11: C10 1.422, C12 1.366, H26 1.078
C12: C11 1.366, S13 1.710, H27 1.077
S13: C9 1.722, C12 1.710

Triple bond: C6#N7
Aromatic bonds: C9:C10, C9:S13, C10:C11, C11:C12, C12:S13

SMILES: CC(C)[C@](N)(C#N)Cc1cccs1